Conformers of C=C[C@H](CC#N)OC(=O)C[S@@](C)=O (computed, isolated molecules, atoms numbered as in the SMILES, hydrogens last, ±0.004 eV)

conformer	shape	energy above the lowest (eV)
1	C1-C2-C3-C4 115°; C2-C3-C4-C5 176°; C2-C3-O7-C8 -92°; C3-O7-C8-O9 2°; O7-C8-C10-S11 -98°	0.000
2	C1-C2-C3-C4 -117°; C2-C3-C4-C5 180°; C2-C3-O7-C8 -78°; C3-O7-C8-O9 -7°; O7-C8-C10-S11 -91°	0.037
3	C1-C2-C3-C4 -117°; C2-C3-C4-C5 -177°; C2-C3-O7-C8 -129°; C3-O7-C8-O9 3°; O7-C8-C10-S11 77°	0.051
4	C1-C2-C3-C4 -8°; C2-C3-C4-C5 -64°; C2-C3-O7-C8 -154°; C3-O7-C8-O9 -6°; O7-C8-C10-S11 -96°	0.075
5	C1-C2-C3-C4 -115°; C2-C3-C4-C5 -64°; C2-C3-O7-C8 -164°; C3-O7-C8-O9 -2°; O7-C8-C10-S11 55°	0.080